# Effects of one substituent, calculated (isolated molecules, 298.15 K, ±0.5 kcal/mol)

## Bond dissociation enthalpy

| substituent | molecule | product | bond dissociation enthalpy (kcal/mol) |
| --- | --- | --- | --- |
| 2-thienyl | CS(=O)(=O)Cc1cccs1 | C[S](=O)=O + [CH2]c1cccs1 | 57.4 |
| 4-nitrophenyl | CS(=O)(=O)Cc1ccc([N+](=O)[O-])cc1 | C[S](=O)=O + [CH2]c1ccc([N+](=O)[O-])cc1 | 58.9 |
| 4-cyanophenyl | CS(=O)(=O)Cc1ccc(C#N)cc1 | C[S](=O)=O + [CH2]c1ccc(C#N)cc1 | 59.0 |
| cyano | CS(=O)(=O)CC#N | C[S](=O)=O + [CH2]C#N | 59.6 |
| isopropenyl | C=C(C)CS(C)(=O)=O | [CH2]C(=C)C + C[S](=O)=O | 59.6 |
| 4-(trifluoromethyl)phenyl | CS(=O)(=O)Cc1ccc(C(F)(F)F)cc1 | C[S](=O)=O + [CH2]c1ccc(C(F)(F)F)cc1 | 60.0 |
| 4-pyridyl | CS(=O)(=O)Cc1ccncc1 | C[S](=O)=O + [CH2]c1ccncc1 | 60.5 |
| phenyl | CS(=O)(=O)Cc1ccccc1 | C[S](=O)=O + [CH2]c1ccccc1 | 60.9 |
| 4-methoxyphenyl | COc1ccc(CS(C)(=O)=O)cc1 | [CH2]c1ccc(OC)cc1 + C[S](=O)=O | 61.0 |
| nitro | CS(=O)(=O)C[N+](=O)[O-] | C[S](=O)=O + [CH2][N+](=O)[O-] | 63.8 |
| mercapto | CS(=O)(=O)CS | C[S](=O)=O + [CH2]S | 65.2 |
| trifluoromethoxy | CS(=O)(=O)COC(F)(F)F | C[S](=O)=O + [CH2]OC(F)(F)F | 65.4 |
| methoxycarbonyl | COC(=O)CS(C)(=O)=O | [CH2]C(=O)OC + C[S](=O)=O | 65.8 |
| acetamido | CC(=O)NCS(C)(=O)=O | [CH2]NC(C)=O + C[S](=O)=O | 66.3 |
| methoxy | COCS(C)(=O)=O | [CH2]OC + C[S](=O)=O | 67.0 |
| hydroxy | CS(=O)(=O)CO | C[S](=O)=O + [CH2]O | 68.9 |
| cyclopropyl | CS(=O)(=O)CC1CC1 | C[S](=O)=O + [CH2]C1CC1 | 70.0 |
| cyclobutyl | CS(=O)(=O)CC1CCC1 | C[S](=O)=O + [CH2]C1CCC1 | 71.6 |
| allyl | C=CCCS(C)(=O)=O | [CH2]CC=C + C[S](=O)=O | 72.2 |
| aminomethyl | CS(=O)(=O)CCN | C[S](=O)=O + [CH2]CN | 73.1 |

| substituent | molecule | product | bond dissociation enthalpy (kcal/mol) |
| --- | --- | --- | --- |
| H | COC(=O)C1CNC(=O)C1 | COC(=O)[C]1CNC(=O)C1 + [H] | 90.2 |
| ethyl | CCN1CC(C(=O)OC)CC1=O | CCN1C[C](C(=O)OC)CC1=O + [H] | 90.2 |
| isopropyl | COC(=O)C1CC(=O)N(C(C)C)C1 | COC(=O)[C]1CC(=O)N(C(C)C)C1 + [H] | 90.2 |
| tert-butyl | COC(=O)C1CC(=O)N(C(C)(C)C)C1 | COC(=O)[C]1CC(=O)N(C(C)(C)C)C1 + [H] | 90.3 |
| dimethylamino | COC(=O)C1CC(=O)N(N(C)C)C1 | COC(=O)[C]1CC(=O)N(N(C)C)C1 + [H] | 90.3 |
| cyclopropyl | COC(=O)C1CC(=O)N(C2CC2)C1 | COC(=O)[C]1CC(=O)N(C2CC2)C1 + [H] | 90.3 |
| phenyl | COC(=O)C1CC(=O)N(c2ccccc2)C1 | COC(=O)[C]1CC(=O)N(c2ccccc2)C1 + [H] | 90.4 |
| aminomethyl | COC(=O)C1CC(=O)N(CN)C1 | COC(=O)[C]1CC(=O)N(CN)C1 + [H] | 90.5 |
| ethynyl | C#CN1CC(C(=O)OC)CC1=O | C#CN1C[C](C(=O)OC)CC1=O + [H] | 90.5 |
| benzyl | COC(=O)C1CC(=O)N(Cc2ccccc2)C1 | COC(=O)[C]1CC(=O)N(Cc2ccccc2)C1 + [H] | 90.6 |
| hydroxymethyl | COC(=O)C1CC(=O)N(CO)C1 | COC(=O)[C]1CC(=O)N(CO)C1 + [H] | 90.7 |
| methoxycarbonyl | COC(=O)C1CC(=O)N(C(=O)OC)C1 | COC(=O)[C]1CC(=O)N(C(=O)OC)C1 + [H] | 90.7 |
| amino | COC(=O)C1CC(=O)N(N)C1 | COC(=O)[C]1CC(=O)N(N)C1 + [H] | 90.8 |
| formyl | COC(=O)C1CC(=O)N(C=O)C1 | COC(=O)[C]1CC(=O)N(C=O)C1 + [H] | 90.9 |
| cyano | COC(=O)C1CC(=O)N(C#N)C1 | COC(=O)[C]1CC(=O)N(C#N)C1 + [H] | 91.0 |
| carboxy | COC(=O)C1CC(=O)N(C(=O)O)C1 | COC(=O)[C]1CC(=O)N(C(=O)O)C1 + [H] | 91.0 |
| chloro | COC(=O)C1CC(=O)N(Cl)C1 | COC(=O)[C]1CC(=O)N(Cl)C1 + [H] | 91.3 |
| methylsulfonyl | COC(=O)C1CC(=O)N(S(C)(=O)=O)C1 | COC(=O)[C]1CC(=O)N(S(C)(=O)=O)C1 + [H] | 91.4 |
| hydroxy | COC(=O)C1CC(=O)N(O)C1 | COC(=O)[C]1CC(=O)N(O)C1 + [H] | 91.6 |
| nitro | COC(=O)C1CC(=O)N([N+](=O)[O-])C1 | COC(=O)[C]1CC(=O)N([N+](=O)[O-])C1 + [H] | 91.6 |

## Deprotonation enthalpy

| substituent | molecule | product | deprotonation enthalpy (kcal/mol) |
| --- | --- | --- | --- |
| nitro | O=[N+]([O-])C1CN(S)CCO1 | O=[N+]([O-])[C-]1CN(S)CCO1 | 354.3 |
| formyl | O=CC1CN(S)CCO1 | O=C[C-]1CN(S)CCO1 | 357.7 |
| acetyl | CC(=O)C1CN(S)CCO1 | CC(=O)[C-]1CN(S)CCO1 | 361.4 |
| carboxy | O=C(O)C1CN(S)CCO1 | O=C(O)[C-]1CN(S)CCO1 | 362.3 |
| methylsulfonyl | CS(=O)(=O)C1CN(S)CCO1 | CS(=O)(=O)[C-]1CN(S)CCO1 | 363.9 |
| cyano | N#CC1CN(S)CCO1 | N#C[C-]1CN(S)CCO1 | 365.4 |
| methoxycarbonyl | COC(=O)C1CN(S)CCO1 | COC(=O)[C-]1CN(S)CCO1 | 365.6 |
| carbamoyl | NC(=O)C1CN(S)CCO1 | NC(=O)[C-]1CN(S)CCO1 | 369.7 |